**Conformers, computed (isolated molecules, atoms numbered as in the SMILES, hydrogens last, from a machine-learned potential, ±0.4 kJ/mol)**

C#C[C@H]1C[C@@H](S)O[C@H]2C[C@@](N)(F)C[C@H]12:

| conformer | shape | ΔE (kJ/mol) |
| --- | --- | --- |
| 1 | C4-C5-S6-H20 54°; C9-C10-N11-H24 61°; C2 on C3 equatorial; S6 on C5 equatorial; C9 on C8 equatorial; C13 on C14 equatorial | 0.0 |
| 2 | C4-C5-S6-H20 -58°; C9-C10-N11-H24 62°; C2 on C3 equatorial; S6 on C5 equatorial; C9 on C8 equatorial; C13 on C14 equatorial | 7.7 |
| 3 | C4-C5-S6-H20 53°; C9-C10-N11-H24 -165°; C2 on C3 equatorial; S6 on C5 equatorial; C9 on C8 equatorial; C13 on C14 equatorial | 19.0 |
| 4 | C4-C5-S6-H20 -174°; C9-C10-N11-H24 -177° | 23.4 |
| 5 | C4-C5-S6-H20 -59°; C9-C10-N11-H24 -71°; C2 on C3 equatorial; S6 on C5 equatorial; C9 on C8 equatorial; C13 on C14 equatorial | 28.0 |

C#C[C@H]1C[C@@H](Sc2onnc2CCC)C[C@H](C(C)=O)O1:

| conformer | shape | ΔE (kJ/mol) |
| --- | --- | --- |
| 1 | C4-C5-S6-C7 -61°; C5-S6-C7-O8 -44°; N10-C11-C12-C13 -95°; C11-C12-C13-C14 62°; C15-C16-C17-C18 -169°; C2 on C3 equatorial; S6 on C5 equatorial; C17 on C16 axial | 0.0 |
| 2 | C4-C5-S6-C7 -157°; C5-S6-C7-O8 -36°; N10-C11-C12-C13 -81°; C11-C12-C13-C14 179°; C15-C16-C17-C18 57°; C2 on C3 equatorial; S6 on C5 equatorial; C17 on C16 axial | 4.6 |
| 3 | C4-C5-S6-C7 -64°; C5-S6-C7-O8 -43°; N10-C11-C12-C13 -94°; C11-C12-C13-C14 63°; C15-C16-C17-C18 80°; C2 on C3 equatorial; S6 on C5 equatorial; C17 on C16 axial | 9.4 |
| 4 | C4-C5-S6-C7 63°; C5-S6-C7-O8 -80°; N10-C11-C12-C13 -72°; C11-C12-C13-C14 -65°; C15-C16-C17-C18 -155° | 11.0 |
| 5 | C4-C5-S6-C7 -72°; C5-S6-C7-O8 -8°; N10-C11-C12-C13 72°; C11-C12-C13-C14 65°; C15-C16-C17-C18 -154° | 11.1 |

C#C[C@H]1C[C@H]([N+](=O)[O-])[C@H](OC)c2c1nsc2O:

| conformer | shape | ΔE (kJ/mol) |
| --- | --- | --- |
| 1 | C4-C5-N6-O7 -47°; C5-C9-O10-C11 70°; S15-C16-O17-H27 166°; hydrogen bond O17-H···O10 1.96 Å | 0.0 |
| 2 | C4-C5-N6-O7 -19°; C5-C9-O10-C11 -67°; S15-C16-O17-H27 163°; hydrogen bond O17-H···O10 2.25 Å | 2.9 |
| 3 | C4-C5-N6-O7 179°; C5-C9-O10-C11 169°; S15-C16-O17-H27 -9° | 3.8 |
| 4 | C4-C5-N6-O7 -49°; C5-C9-O10-C11 77°; S15-C16-O17-H27 174°; hydrogen bond O17-H···O10 1.98 Å | 4.1 |
| 5 | C4-C5-N6-O7 -179°; C5-C9-O10-C11 171°; S15-C16-O17-H27 -178° | 4.8 |

C#C[C@H]1C[C@H]([N+](=O)[O-])[C@@H](OC)c2c1nsc2O:

| conformer | shape | ΔE (kJ/mol) |
| --- | --- | --- |
| 1 | C4-C5-N6-O7 -55°; C5-C9-O10-C11 55°; S15-C16-O17-H27 -171°; hydrogen bond O17-H···O10 2.05 Å | 0.0 |
| 2 | C4-C5-N6-O7 -68°; C5-C9-O10-C11 -73°; S15-C16-O17-H27 -171°; hydrogen bond O17-H···O10 1.94 Å | 14.2 |
| 3 | C4-C5-N6-O7 -92°; C5-C9-O10-C11 63°; S15-C16-O17-H27 -167°; hydrogen bond O17-H···O10 2.13 Å | 17.4 |
| 4 | C4-C5-N6-O7 -79°; C5-C9-O10-C11 -126°; S15-C16-O17-H27 -1° | 21.6 |

C#C[C@H]1C[C@@H]([N+](=O)[O-])[C@@H](OC)c2c1nsc2O:

| conformer | shape | ΔE (kJ/mol) |
| --- | --- | --- |
| 1 | C4-C5-N6-O7 -180°; C5-C9-O10-C11 -170°; S15-C16-O17-H27 7° | 0.0 |
| 2 | C4-C5-N6-O7 -161°; C5-C9-O10-C11 68°; S15-C16-O17-H27 -162°; hydrogen bond O17-H···O10 2.27 Å | 0.6 |
| 3 | C4-C5-N6-O7 -87°; C5-C9-O10-C11 -63°; S15-C16-O17-H27 -165°; hydrogen bond O17-H···O10 1.98 Å | 2.5 |
| 4 | C4-C5-N6-O7 -117°; C5-C9-O10-C11 -67°; S15-C16-O17-H27 -165°; hydrogen bond O17-H···O10 1.97 Å | 3.1 |

C#C[C@H]1C[C@@H]([Si](C)(C)CN)O[C@H]1N(C)c1ccccc1:

| conformer | shape | ΔE (kJ/mol) |
| --- | --- | --- |
| 1 | C4-C5-Si6-C7 41°; C5-Si6-C9-N10 41°; Si6-C9-N10-H34 174°; O11-C12-N13-C14 52°; C12-N13-C15-C16 132° | 0.0 |
| 2 | C4-C5-Si6-C7 53°; C5-Si6-C9-N10 66°; Si6-C9-N10-H34 63°; O11-C12-N13-C14 52°; C12-N13-C15-C16 134° | 3.1 |
| 3 | C4-C5-Si6-C7 -168°; C5-Si6-C9-N10 -55°; Si6-C9-N10-H34 72°; O11-C12-N13-C14 31°; C12-N13-C15-C16 164° | 8.7 |
| 4 | C4-C5-Si6-C7 165°; C5-Si6-C9-N10 -82°; Si6-C9-N10-H34 175°; O11-C12-N13-C14 30°; C12-N13-C15-C16 165° | 11.9 |
| 5 | C4-C5-Si6-C7 60°; C5-Si6-C9-N10 -179°; Si6-C9-N10-H34 -58°; O11-C12-N13-C14 46°; C12-N13-C15-C16 160° | 13.4 |